Distorted molecules, computed positions (Å), relaxed positions (Å), forces (meV/Å, ±9) and work on the way back, half of force times distance (meV). Atoms in the order of the SMILES, hydrogens last

CC(=O)OCOC(=O)C[SiH3]:

atom,x (Å),y (Å),z (Å),x0 (Å),y0 (Å),z0 (Å),Fx (meV/Å),Fy (meV/Å),Fz (meV/Å),work (meV)
C1,-1.692,2.707,-0.020,-1.702,2.690,-0.029,-1126,-1336,-299,18
C2,-0.640,2.025,0.783,-0.626,2.055,0.794,-897,1039,782,14
O3,-0.679,1.830,1.964,-0.671,1.837,1.973,-158,-313,643,1
O4,0.393,1.739,0.026,0.445,1.739,0.013,2332,-985,-764,66
C5,1.489,1.053,0.683,1.493,1.059,0.669,-206,-20,-1264,8
O6,1.188,-0.320,0.756,1.181,-0.313,0.781,-412,415,1698,24
C7,1.450,-1.077,-0.302,1.436,-1.064,-0.328,-809,-645,-643,10
O8,1.975,-0.664,-1.281,1.987,-0.639,-1.305,1083,632,-1386,31
C9,0.876,-2.451,-0.195,0.891,-2.441,-0.160,728,370,1745,38
Si10,-0.874,-2.526,-0.765,-0.890,-2.528,-0.776,-915,339,510,4
H11,-1.276,3.480,-0.620,-1.288,3.506,-0.617,326,733,-296,7
H12,-2.519,3.042,0.605,-2.489,3.048,0.624,296,58,-43,4
H13,-2.087,1.956,-0.735,-2.102,1.951,-0.722,133,407,359,0
H14,2.380,1.189,0.059,2.372,1.201,0.052,-485,186,92,3
H15,1.612,1.420,1.681,1.607,1.421,1.683,-104,31,419,1
H16,1.504,-3.127,-0.741,1.495,-3.132,-0.745,228,-315,-394,1
H17,0.936,-2.713,0.876,0.908,-2.727,0.890,-278,-168,-425,2
H18,-0.967,-2.358,-2.192,-0.921,-2.302,-2.231,27,230,-662,20
H19,-1.440,-3.820,-0.449,-1.429,-3.864,-0.466,-91,-555,156,10
H20,-1.720,-1.519,-0.051,-1.696,-1.497,-0.099,324,-101,-226,8

Sum of the work: 270 meV. Energy above the relaxed shape: 267 meV

CC(=O)N/C=N\OC(=O)CBr:

atom,x (Å),y (Å),z (Å),x0 (Å),y0 (Å),z0 (Å),Fx (meV/Å),Fy (meV/Å),Fz (meV/Å),work (meV)
C1,-0.866,2.126,-2.506,-0.876,2.380,-2.461,-2262,19249,1136,2481
C2,-0.613,0.925,-2.465,-0.621,0.904,-2.340,669,-18163,3195,388
O3,-0.943,0.041,-3.264,-0.761,0.112,-3.241,1294,1701,758,187
N4,-0.162,0.405,-0.965,-0.224,0.500,-1.071,-1177,1967,-8404,575
C5,-0.136,-0.893,-0.689,0.007,-0.818,-0.777,-1293,-332,-7949,245
N6,0.455,-1.236,0.288,0.399,-1.276,0.351,1930,-6961,5580,261
O7,0.585,-0.280,1.152,0.574,-0.174,1.240,610,4711,2538,358
C8,0.923,-0.468,2.635,0.887,-0.533,2.518,-7717,-29714,-21842,2382
O9,1.166,0.338,3.145,1.146,0.338,3.295,7871,27641,18768,1329
C10,0.973,-1.992,2.713,0.873,-1.995,2.867,-1865,3190,10730,915
Br11,-0.903,-2.630,3.265,-0.967,-2.570,3.079,1305,467,-668,34
H12,-1.220,2.599,-3.419,-0.900,2.647,-3.512,1167,-544,-950,218
H13,-1.716,2.745,-2.000,-1.842,2.613,-2.012,467,-2446,497,129
H14,-0.089,2.873,-1.938,-0.113,2.960,-1.944,-994,-1871,-1762,-64
H15,-0.384,1.183,-0.505,-0.087,1.174,-0.338,-611,2603,3676,204
H16,-0.225,-1.620,-1.629,-0.158,-1.527,-1.573,-96,1685,2292,139
H17,1.325,-2.575,2.034,1.305,-2.615,2.093,1944,-2996,-4589,-95
H18,1.545,-2.120,3.812,1.357,-2.118,3.826,-1242,-189,-3005,96

Sum of the work: 9783 meV. Energy above the relaxed shape: 9429 meV

C[S@](=O)C(=O)CCC(=O)c1ccc(F)cc1:

atom,x (Å),y (Å),z (Å),x0 (Å),y0 (Å),z0 (Å),Fx (meV/Å),Fy (meV/Å),Fz (meV/Å),work (meV)
C1,0.890,0.486,3.959,0.890,0.486,3.959,8,5,15,0
S2,-0.523,-0.603,4.213,-0.523,-0.603,4.213,3,14,4,0
O3,-0.024,-1.997,4.268,-0.024,-1.997,4.268,5,-12,3,0
C4,-1.165,-0.297,2.500,-1.165,-0.297,2.500,-27,32,-32,0
O5,-1.609,0.786,2.232,-1.609,0.786,2.232,14,-33,20,0
C6,-1.126,-1.492,1.592,-1.126,-1.492,1.592,29,-7,0,0
C7,-1.133,-1.064,0.138,-1.133,-1.064,0.138,-21,25,22,0
C8,0.124,-0.292,-0.208,0.124,-0.292,-0.208,16,21,-57,0
O9,0.980,-0.099,0.635,0.980,-0.099,0.635,7,0,26,0
C10,0.286,0.225,-1.594,0.286,0.225,-1.594,4,-21,82,0
C11,-0.680,0.022,-2.580,-0.680,0.022,-2.580,262,203,-192,0
C12,-0.499,0.527,-3.861,-0.499,0.527,-3.861,1031,911,-1160,0
C13,0.674,1.271,-4.230,0.659,1.232,-4.132,-1189,-3131,7809,453
F14,0.841,1.722,-5.364,0.841,1.722,-5.364,691,1849,-4637,0
C15,1.641,1.449,-3.177,1.641,1.449,-3.177,-599,225,-1700,0
C16,1.446,0.941,-1.905,1.446,0.941,-1.905,-240,-38,-321,0
H17,0.515,1.483,3.741,0.515,1.483,3.741,2,-8,-1,0
H18,1.485,0.098,3.135,1.485,0.098,3.135,-2,5,-8,0
H19,1.452,0.479,4.889,1.452,0.479,4.889,-6,-3,-7,0
H20,-2.001,-2.102,1.827,-2.001,-2.102,1.827,-4,-2,-1,0
H21,-0.254,-2.092,1.849,-0.254,-2.092,1.849,-9,3,0,0
H22,-1.995,-0.427,-0.070,-1.995,-0.427,-0.070,2,-11,-5,0
H23,-1.208,-1.933,-0.517,-1.208,-1.933,-0.517,-4,-12,-8,0
H24,-1.582,-0.529,-2.359,-1.582,-0.529,-2.359,14,29,-48,0
H25,-1.234,0.383,-4.639,-1.234,0.383,-4.639,-181,-111,55,0
H26,2.527,2.005,-3.442,2.527,2.005,-3.442,172,40,165,0
H27,2.185,1.088,-1.131,2.185,1.088,-1.131,26,28,-22,0

Sum of the work: 453 meV. Energy above the relaxed shape: 424 meV